Vibrations (computed, isolated molecules, harmonic)

CC(=O)[C@]12CCCC[C@H](Cc3ncncn3)[C@H]1CCCC2, C17H25N3O:

Harmonic vibrations (cm^-1): 26, 39, 40, 67, 79, 104, 136, 146, 160, 184, 195, 216, 249, 260, 294, 322, 344, 349, 362, 385, 410, 411, 416, 479, 492, 517, 547, 558, 573, 592, 631, 650, 697, 703, 771, 781, 807, 823, 846, 864, 872, 886, 906, 917, 937, 958, 975, 976, 982, 1008, 1009, 1014, 1025, 1044, 1058, 1072, 1083, 1094, 1099, 1126, 1132, 1136, 1152, 1169, 1175, 1181, 1193, 1208, 1218, 1256, 1271, 1272, 1290, 1303, 1304, 1309, 1317, 1337, 1344, 1358, 1368, 1371, 1374, 1384, 1386, 1390, 1392, 1399, 1405, 1411, 1419, 1424, 1467, 1468, 1485, 1486, 1492, 1493, 1495, 1498, 1504, 1510, 1517, 1522, 1586, 1612, 1750, 3015, 3019, 3020, 3025, 3027, 3035, 3037, 3041, 3050, 3051, 3060, 3062, 3066, 3074, 3075, 3077, 3080, 3087, 3092, 3114, 3119, 3122, 3161, 3186, 3189
Zero-point energy: 254.4 kcal/mol
Entropy at 298.15 K (vibrations below 60 cm^-1 counted as 60): 583.6 J/(mol K)
Rotational constants (GHz): 0.629, 0.189, 0.168

CC(=O)[C@]12CCCC[C@@H](Cc3ncncn3)[C@H]1CCCC2, C17H25N3O:

Harmonic vibrations (cm^-1): 20, 38, 49, 78, 106, 115, 138, 149, 168, 177, 192, 200, 236, 259, 298, 317, 323, 348, 349, 375, 384, 404, 432, 446, 484, 513, 525, 538, 581, 611, 612, 662, 697, 703, 779, 797, 808, 818, 852, 859, 869, 892, 920, 928, 935, 949, 976, 980, 985, 1001, 1009, 1028, 1034, 1045, 1048, 1066, 1086, 1101, 1106, 1116, 1120, 1141, 1163, 1171, 1178, 1182, 1193, 1209, 1247, 1252, 1269, 1279, 1289, 1303, 1310, 1311, 1333, 1338, 1350, 1360, 1363, 1370, 1375, 1379, 1388, 1389, 1394, 1400, 1405, 1418, 1424, 1426, 1465, 1478, 1479, 1485, 1486, 1490, 1494, 1497, 1499, 1503, 1511, 1514, 1587, 1611, 1751, 3003, 3015, 3022, 3022, 3030, 3031, 3035, 3038, 3040, 3043, 3047, 3048, 3059, 3071, 3074, 3076, 3082, 3084, 3088, 3097, 3113, 3120, 3157, 3188, 3191
Zero-point energy: 254.3 kcal/mol
Entropy at 298.15 K (vibrations below 60 cm^-1 counted as 60): 581.6 J/(mol K)
Rotational constants (GHz): 0.556, 0.198, 0.186

CC(=O)[C@]12CCCC[C@@H]1C2, C9H14O:

Harmonic vibrations (cm^-1): 93, 143, 175, 200, 262, 323, 340, 373, 435, 454, 473, 523, 585, 632, 680, 761, 786, 822, 849, 879, 895, 940, 963, 981, 1013, 1039, 1052, 1055, 1095, 1126, 1164, 1176, 1187, 1202, 1250, 1276, 1315, 1322, 1346, 1365, 1367, 1374, 1396, 1458, 1471, 1485, 1489, 1496, 1504, 1511, 1518, 1737, 3024, 3033, 3044, 3050, 3058, 3074, 3078, 3082, 3097, 3123, 3136, 3139, 3164, 3240
Zero-point energy: 133.9 kcal/mol
Entropy at 298.15 K (vibrations below 60 cm^-1 counted as 60): 387.0 J/(mol K)
Rotational constants (GHz): 1.827, 1.329, 1.136